Wagon cut from calcium oxide, Ca30O30, calculated

Root-mean-square spreads of the atoms along three axes (Å): as cut 4.6 × 3.4 × 2.0, relaxed 3.4 × 3.0 × 1.9

Energy released: 40.3 eV, ±2%

As cut (Å):
Ca (-7.05, -7.03, -0.02); Ca (-7.06, -4.70, -2.35); O (-7.06, -4.69, 0.03); Ca (-7.04, -2.35, 0.01); O (-7.05, -2.34, 2.35); Ca (-7.04, -2.34, 4.72); O (-7.05, 0.00, 0.00); Ca (-7.00, 0.04, 2.35); O (-7.05, 0.05, 4.73); O (-7.05, 2.34, -2.37); Ca (-7.05, 2.36, 0.03); O (-7.05, 4.71, -0.02); Ca (-4.71, -7.08, -2.35); O (-4.68, -6.99, 0.01); O (-4.71, -4.70, -2.34); Ca (-4.68, -4.70, -0.01); O (-4.72, -4.71, 2.35); Ca (-4.72, -2.33, -2.34); O (-4.75, -2.37, 0.02); Ca (-4.69, -2.35, 2.38); O (-4.73, -2.37, 4.74); O (-4.69, 0.00, -2.37); Ca (-4.71, 0.00, -0.03); O (-4.71, -0.01, 2.37); Ca (-4.71, -0.01, 4.70); Ca (-4.70, 2.34, -2.35); O (-4.69, 2.34, -0.01); Ca (-4.70, 2.34, 2.38); O (-4.66, 4.72, -2.35); Ca (-4.67, 4.71, 0.01); O (-2.36, -2.39, 2.33); Ca (-2.33, -0.04, 2.32); Ca (-0.03, -2.34, 2.33); O (-0.01, -0.02, 2.40); O (2.35, -7.06, -2.35); Ca (2.33, -7.09, 0.00); Ca (2.35, -4.71, -2.35); O (2.38, -4.68, -0.01); O (2.34, -2.32, -2.32); Ca (2.37, -2.34, -0.03); O (2.32, -2.34, 2.33); Ca (2.35, 0.02, -2.36); O (2.35, 0.01, 0.01); Ca (2.35, -0.01, 2.34); O (2.33, 2.33, -2.32); Ca (2.33, 2.37, 0.02); Ca (2.35, 4.68, -2.33); O (2.33, 4.70, 0.02); O (4.67, -7.07, -0.02); O (4.70, -4.71, -2.35); Ca (4.69, -4.69, 0.02); Ca (4.68, -2.38, -2.39); O (4.69, -2.34, -0.02); Ca (4.68, -2.38, 2.35); Ca (4.71, -0.03, 0.02); O (4.72, -0.02, 2.37); Ca (4.68, 2.36, -2.34); O (4.72, 2.37, 0.01); O (4.69, 4.71, -2.34); Ca (4.74, 4.69, -0.03)

Relaxed (Å):
Ca -4.85 -6.39 0.40
Ca -4.38 -4.50 -2.01
O -5.44 -4.36 -0.09
Ca -6.13 -2.25 -0.29
O -5.88 -2.14 1.89
Ca -5.67 -2.31 4.06
O -6.07 0.13 -0.33
Ca -5.85 0.08 2.02
O -5.64 -0.24 4.23
O -4.41 2.31 -2.13
Ca -5.99 2.30 -0.65
O -4.94 3.97 0.25
Ca -2.19 -6.87 -2.19
O -4.21 -6.72 -1.63
O -2.03 -4.60 -1.92
Ca -1.49 -5.12 0.39
O -3.24 -5.59 1.57
Ca -2.12 -2.37 -1.40
O -4.39 -2.23 -1.85
Ca -3.98 -3.48 1.66
O -3.52 -2.46 3.75
O -2.19 -0.05 -1.30
Ca -4.36 -0.01 -1.88
O -3.86 1.04 2.10
Ca -3.44 -0.10 4.02
Ca -2.07 2.35 -1.69
O -1.64 2.35 0.54
Ca -3.39 3.10 1.53
O -2.03 4.58 -1.96
Ca -4.10 4.56 -1.70
O -1.80 -2.72 0.89
Ca -1.97 0.19 1.12
Ca -1.35 -2.51 3.22
O -1.33 -0.29 3.31
O -0.44 -6.85 -0.96
Ca 1.17 -6.96 0.60
Ca 0.39 -4.77 -1.91
O 0.81 -4.69 0.34
O 0.34 -2.18 -1.74
Ca 0.57 -2.48 0.64
O 0.92 -2.36 2.90
Ca -0.02 0.01 -1.49
O 0.64 0.09 0.70
Ca 0.85 -0.14 3.05
O 0.20 2.17 -2.01
Ca 0.55 2.46 0.37
Ca 0.14 4.86 -1.68
O 1.09 4.56 0.30
O 3.18 -6.61 0.75
O 2.54 -4.37 -2.23
Ca 3.16 -4.73 -0.12
Ca 2.52 -2.35 -1.99
O 3.01 -2.22 0.24
Ca 3.06 -2.33 2.58
Ca 2.99 0.15 0.60
O 3.06 -0.23 2.71
Ca 2.23 2.51 -2.65
O 2.94 2.08 -0.60
O 2.29 4.57 -2.39
Ca 3.05 4.36 -0.38